# Enthalpies of isomers, computed (isolated molecules, 298.15 K)

## C16H14O (±0.3 kcal/mol)

isomer                          enthalpy above the lowest of these (kcal/mol)
Cc1ccc(-c2cccc(/C=C/C=O)c2)cc1  0.0
Cc1ccc(-c2cccc(/C=C\C=O)c2)cc1  3.7

## C13H18N4O3S2Si (±1 kcal/mol)

isomer                                                      enthalpy above the lowest of these (kcal/mol)
CSc1ccc(/N=N/c2cc(S(N)(=O)=O)c([Si](C)(C)C)cn2)o1           12.8
C[Si](C)(C)c1ccc([C@@H](O)[C@@H]2CS2)c2nc(S(N)(=O)=O)nnc12  0.0

## C14H17F2N3O3S (±0.3 kcal/mol)

isomer                                                    enthalpy above the lowest of these (kcal/mol)
C[C@@H](c1cc(F)c(C(=O)CF)c(/C=N\O)c1)[C@@H]1CSN[C@@H]1NO  4.2
C[C@@H](c1cc(F)c(C(=O)CF)c(/C=N/O)c1)[C@H]1CSN[C@H]1NO    0.0
C[C@@H](c1cc(F)c(C(=O)CF)c(/C=N/O)c1)[C@@H]1CSN[C@@H]1NO  1.7
C[C@@H](c1cc(F)c(C(=O)CF)c(/C=N/O)c1)[C@H]1CSN[C@@H]1NO   1.0

## C11H18OS (±0.2 kcal/mol)

isomer                      enthalpy above the lowest of these (kcal/mol)
C=C[C@@H](COC)S/C=C/C1CCC1  0.1
C=C[C@@H](COC)S/C=C\C1CCC1  0.0

## C11H14F3N5O3S2 (±0.3 kcal/mol)

isomer                                                       enthalpy above the lowest of these (kcal/mol)
CN[C@@]1(C(N)=O)CS[C@@](N)(C(F)F)[C@]1(F)S(=O)(=O)c1ccncn1   2.3
CN[C@@]1(C(N)=O)CS[C@@](N)(C(F)F)[C@@]1(F)S(=O)(=O)c1ccncn1  1.7
CN[C@@]1(C(N)=O)CS[C@](N)(C(F)F)[C@]1(F)S(=O)(=O)c1ccncn1    5.0
CN[C@@]1(C(N)=O)CS[C@](N)(C(F)F)[C@@]1(F)S(=O)(=O)c1ccncn1   0.0

## C4H6ClNO3 (±0.19 kcal/mol)

isomer              enthalpy above the lowest of these (kcal/mol)
O=C(O)CC/C(Cl)=N/O  0.0
O=C(O)CC/C(Cl)=N\O  2.7

## C7H5F3O3 (±0.2 kcal/mol)

isomer                         enthalpy above the lowest of these (kcal/mol)
C=C/C=C(/C(=O)O)C(=O)C(F)(F)F  0.9
C=C/C=C(\C(=O)O)C(=O)C(F)(F)F  0.0

## C18H26N2O2S (±0.3 kcal/mol)

isomer                                     enthalpy above the lowest of these (kcal/mol)
O=C(N[C@@]12CCCCC[C@@H]1SCNC2)c1ccccc1CCO  1.4
O=C(N[C@@]12CCCCC[C@H]1SCNC2)c1ccccc1CCO   0.0